Enthalpies of homolysis, calculated (isolated molecules, 298.15 K, some bonds left out, from a machine-learned potential, ±0.5 kcal/mol)

**NC1CC(C2CC2)CO1**

| bond | radicals formed | enthalpy of homolysis (kcal/mol) |
| --- | --- | --- |
| C-N | [NH2] (amino radical) + [CH]1CC(C2CC2)CO1 | 87.7 |
| C-H | N[C]1CC(C2CC2)CO1 + [H] (hydrogen atom) | 93.7 |
| C-H | NC1CC(C2CC2)[CH]O1 + [H] (hydrogen atom) | 93.8 |
| C-H | NC1C[C](C2CC2)CO1 + [H] (hydrogen atom) | 94.8 |
| C-C | NC1C[CH]CO1 + [CH]1CC1 | 96.7 |
| C-H | NC1[CH]C(C2CC2)CO1 + [H] (hydrogen atom) | 98.9 |
| N-H | [NH]C1CC(C2CC2)CO1 + [H] (hydrogen atom) | 102.3 |
| C-H | NC1CC([C]2CC2)CO1 + [H] (hydrogen atom) | 106.4 |
| C-H | NC1CC(C2[CH]C2)CO1 + [H] (hydrogen atom) | 109.0 |

**NCc1ccc(O)[nH]1**

| bond | radicals formed | enthalpy of homolysis (kcal/mol) |
| --- | --- | --- |
| O-H | NCc1ccc([O])[nH]1 + [H] (hydrogen atom) | 66.7 |
| C-N | [NH2] (amino radical) + [CH2]c1ccc(O)[nH]1 | 70.9 |
| N-H | NCC1=CC=C(O)[N]1 + [H] (hydrogen atom) | 79.2 |
| C-H | N[CH]c1ccc(O)[nH]1 + [H] (hydrogen atom) | 82.6 |
| N-H | [NH]Cc1ccc(O)[nH]1 + [H] (hydrogen atom) | 100.7 |
| C-C | [CH2]N + Oc1cc[c][nH]1 | 105.0 |
| C-O | NCc1cc[c][nH]1 + [OH] (hydroxyl radical) | 115.2 |
| C-H | NCc1[c]cc(O)[nH]1 + [H] (hydrogen atom) | 119.1 |
| C-H | NCc1c[c]c(O)[nH]1 + [H] (hydrogen atom) | 120.0 |

**CC(C)CC(C)CC=O**

| bond | radicals formed | enthalpy of homolysis (kcal/mol) |
| --- | --- | --- |
| C-C | C[CH]CC(C)C + [CH2]C=O | 80.7 |
| C-C | [CH2]C(C)CC(C)C + [CH]=O (formyl radical) | 83.9 |
| C-C | C[CH]C (isopropyl radical) + [CH2]C(C)CC=O | 87.1 |
| C-C | [CH2]C(C)C + C[CH]CC=O | 87.3 |
| C-C | [CH3] (methyl radical) + C[CH]CC(C)CC=O | 87.8 |
| C-C | CC(C)C[CH]CC=O + [CH3] (methyl radical) | 87.9 |
| C-H | CC(C)CC(C)C[C]=O + [H] (hydrogen atom) | 88.9 |
| C-H | CC(C)CC(C)[CH]C=O + [H] (hydrogen atom) | 90.5 |
| C-H | C[C](CC=O)CC(C)C + [H] (hydrogen atom) | 96.5 |
| C-H | C[C](C)CC(C)CC=O + [H] (hydrogen atom) | 96.9 |
| C-H | CC(C)[CH]C(C)CC=O + [H] (hydrogen atom) | 99.3 |
| C-H | [CH2]C(CC=O)CC(C)C + [H] (hydrogen atom) | 101.6 |
| C-H | [CH2]C(C)CC(C)CC=O + [H] (hydrogen atom) | 102.2 |

**NC(=O)CC=CCCl**

| bond | radicals formed | enthalpy of homolysis (kcal/mol) |
| --- | --- | --- |
| C-Cl | [CH2]C=CCC(N)=O + [Cl] (chlorine atom) | 69.8 |
| C-C | N[C]=O + [CH2]C=CCCl | 72.8 |
| C-H | NC(=O)[CH]C=CCCl + [H] (hydrogen atom) | 84.1 |
| C-H | NC(=O)CC=C[CH]Cl + [H] (hydrogen atom) | 85.8 |
| C-C | [CH2]C(N)=O + [CH]=CCCl | 99.0 |
| C-N | [NH2] (amino radical) + O=[C]CC=CCCl | 99.5 |
| C-C | [CH]=CCC(N)=O + [CH2]Cl | 100.5 |
| C-H | NC(=O)C[C]=CCCl + [H] (hydrogen atom) | 109.4 |
| C-H | NC(=O)CC=[C]CCl + [H] (hydrogen atom) | 109.7 |
| N-H | [NH]C(=O)CC=CCCl + [H] (hydrogen atom) | 112.9 |

**c1noc2c1SCNC2**

| bond | radicals formed | enthalpy of homolysis (kcal/mol) |
| --- | --- | --- |
| C-H | [CH]1NCSc2cnoc21 + [H] (hydrogen atom) | 80.4 |
| C-H | [CH]1NCc2oncc2S1 + [H] (hydrogen atom) | 92.6 |
| N-H | c1noc2c1SC[N]C2 + [H] (hydrogen atom) | 97.7 |
| C-H | [c]1noc2c1SCNC2 + [H] (hydrogen atom) | 117.3 |

**NCCPCO**

| bond | radicals formed | enthalpy of homolysis (kcal/mol) |
| --- | --- | --- |
| C-P | NCC[PH] + [CH2]O | 70.7 |
| C-P | [CH2]CN + OC[PH] | 76.7 |
| C-C | [CH2]N + [CH2]PCO | 80.2 |
| P-H | NCC[P]CO + [H] (hydrogen atom) | 81.8 |
| C-N | [NH2] (amino radical) + [CH2]CPCO | 87.7 |
| C-H | NCCP[CH]O + [H] (hydrogen atom) | 87.8 |
| C-O | [CH2]PCCN + [OH] (hydroxyl radical) | 90.5 |
| C-H | N[CH]CPCO + [H] (hydrogen atom) | 91.6 |
| C-H | NC[CH]PCO + [H] (hydrogen atom) | 95.9 |
| O-H | NCCPC[O] + [H] (hydrogen atom) | 100.4 |
| N-H | [NH]CCPCO + [H] (hydrogen atom) | 100.5 |

**NCC(=O)NCC(F)F**

| bond | radicals formed | enthalpy of homolysis (kcal/mol) |
| --- | --- | --- |
| C-C | [CH2]N + O=[C]NCC(F)F | 83.9 |
| C-N | [NH2] (amino radical) + [CH2]C(=O)NCC(F)F | 84.4 |
| C-H | N[CH]C(=O)NCC(F)F + [H] (hydrogen atom) | 86.9 |
| C-C | [CH2]NC(=O)CN + F[CH]F | 88.8 |
| C-H | NCC(=O)N[CH]C(F)F + [H] (hydrogen atom) | 93.9 |
| C-N | NC[C]=O + [NH]CC(F)F | 98.9 |
| C-N | [NH]C(=O)CN + [CH2]C(F)F | 99.6 |
| N-H | [NH]CC(=O)NCC(F)F + [H] (hydrogen atom) | 100.0 |
| C-H | NCC(=O)NC[C](F)F + [H] (hydrogen atom) | 103.1 |
| N-H | NCC(=O)[N]CC(F)F + [H] (hydrogen atom) | 111.9 |
| C-F | NCC(=O)NC[CH]F + [F] (fluorine atom) | 122.0 |

**CN(C)C1NCCCN1**

| bond | radicals formed | enthalpy of homolysis (kcal/mol) |
| --- | --- | --- |
| C-N | C[N]C + [CH]1NCCCN1 | 76.0 |
| C-N | [CH3] (methyl radical) + C[N]C1NCCCN1 | 80.4 |
| C-H | CN(C)[C]1NCCCN1 + [H] (hydrogen atom) | 90.8 |
| C-H | [CH2]N(C)C1NCCCN1 + [H] (hydrogen atom) | 92.3 |
| N-H | CN(C)C1[N]CCCN1 + [H] (hydrogen atom) | 95.7 |
| C-H | CN(C)C1NC[CH]CN1 + [H] (hydrogen atom) | 100.7 |